Bond strengths, computed (gas phase, 298.15 K, ±0.018 eV):

OCCCCCl:

bond	radicals formed	bond dissociation enthalpy (eV)
C-O	[OH] + [CH2]CCCCl	4.091
C-C	[CH2]O + [CH2]CCCl	3.773
C-C	[CH2]CO + [CH2]CCl	3.888
C-C	[CH2]CCO + [CH2]Cl	3.865
C-Cl	[CH2]CCCO + [Cl]	3.713
O-H	[O]CCCCCl + [H]	4.546
C-H	O[CH]CCCCl + [H]	4.085
C-H	OC[CH]CCCl + [H]	4.327
C-H	OCC[CH]CCl + [H]	4.216
C-H	OCCC[CH]Cl + [H]	4.224

OCCCCF:

bond	radicals formed	bond dissociation enthalpy (eV)
C-O	[OH] + [CH2]CCCF	4.096
C-C	[CH2]O + [CH2]CCF	3.765
C-C	[CH2]CO + [CH2]CF	3.933
C-C	[CH2]CCO + [CH2]F	4.006
C-F	[CH2]CCCO + [F]	4.931
O-H	[O]CCCCF + [H]	4.544
C-H	O[CH]CCCF + [H]	4.102
C-H	OC[CH]CCF + [H]	4.284
C-H	OCC[CH]CF + [H]	4.263
C-H	OCCC[CH]F + [H]	4.321

OCCCF:

bond	radicals formed	bond dissociation enthalpy (eV)
C-O	[OH] + [CH2]CCF	4.109
C-C	[CH2]O + [CH2]CF	3.813
C-C	[CH2]CO + [CH2]F	4.019
C-F	[CH2]CCO + [F]	4.934
O-H	[O]CCCF + [H]	4.558
C-H	O[CH]CCF + [H]	4.080
C-H	OC[CH]CF + [H]	4.376
C-H	OCC[CH]F + [H]	4.336